## Conformers of CO[C@@H]1CCN(C(F)(F)F)C[C@@H](C(=O)O)[C@@H](Cl)C1, computed (isolated molecules, atoms numbered as in the SMILES, hydrogens last, ±0.004 eV)

conformer	shape	relative energy (eV)
1	C1-O2-C3-C4 -166°; C5-N6-C7-F8 -175°; C11-C12-C13-O14 53°; C12-C13-O15-H30 -180°	0.000
2	C1-O2-C3-C4 -73°; C5-N6-C7-F8 -54°; C11-C12-C13-O14 54°; C12-C13-O15-H30 -180°	0.037
3	C1-O2-C3-C4 -167°; C5-N6-C7-F8 175°; C11-C12-C13-O14 56°; C12-C13-O15-H30 180°	0.077
4	C1-O2-C3-C4 -152°; C5-N6-C7-F8 168°; C11-C12-C13-O14 7°; C12-C13-O15-H30 -179°	0.078
5	C1-O2-C3-C4 -170°; C5-N6-C7-F8 64°; C11-C12-C13-O14 -114°; C12-C13-O15-H30 -179°	0.080